## Conformers (computed, gas phase, atoms numbered as in the SMILES, hydrogens last, ±0.004 eV)

### CC1(Oc2ccccc2)OCCO1

conformer: shape | energy above the lowest (eV)
- 1: C1-C2-O3-C4 -175°; C2-O3-C4-C5 94° | 0.000
- 2: C1-C2-O3-C4 55°; C2-O3-C4-C5 36° | 0.028
- 3: C1-C2-O3-C4 54°; C2-O3-C4-C5 41° | 0.031

### N#Cc1ccc(CC(=O)COC(F)(F)F)cc1

- 1: C5-C6-C7-C8 111°; C6-C7-C8-O9 107°; C7-C8-C10-O11 -24°; C8-C10-O11-C12 166°; C10-O11-C12-F13 179° | 0.000
- 2: C5-C6-C7-C8 -104°; C6-C7-C8-O9 -106°; C7-C8-C10-O11 26°; C8-C10-O11-C12 89°; C10-O11-C12-F13 -174° | 0.012
- 3: C5-C6-C7-C8 115°; C6-C7-C8-O9 4°; C7-C8-C10-O11 12°; C8-C10-O11-C12 -175°; C10-O11-C12-F13 -179° | 0.047

### CN[C@@H]1[C@@H](NC(=O)c2ncccn2)CC[C@@H]1C

- 1: C1-N2-C3-C4 -168°; C3-C4-N5-C6 -72°; C4-N5-C6-O7 2°; N5-C6-C8-N9 -179°; hydrogen bond N2-H···O7 2.11 Å | 0.000
- 2: C1-N2-C3-C4 177°; C3-C4-N5-C6 -97°; C4-N5-C6-O7 -8°; N5-C6-C8-N9 -5° | 0.083
- 3: C1-N2-C3-C4 -75°; C3-C4-N5-C6 -78°; C4-N5-C6-O7 -2°; N5-C6-C8-N9 180° | 0.087
- 4: C1-N2-C3-C4 -151°; C3-C4-N5-C6 -78°; C4-N5-C6-O7 0°; N5-C6-C8-N9 -3° | 0.095
- 5: C1-N2-C3-C4 -75°; C3-C4-N5-C6 65°; C4-N5-C6-O7 2°; N5-C6-C8-N9 2° | 0.107

### CN[C@@H]1[C@H](C)CC[C@@H]1NC(=O)c1ncccn1

- 1: C1-N2-C3-C4 -170°; C7-C8-N9-C10 73°; C8-N9-C10-O11 -6°; N9-C10-C12-N13 176° | 0.000
- 2: C1-N2-C3-C4 -166°; C7-C8-N9-C10 73°; C8-N9-C10-O11 -5°; N9-C10-C12-N13 177° | 0.001
- 3: C1-N2-C3-C4 -97°; C7-C8-N9-C10 166°; C8-N9-C10-O11 2°; N9-C10-C12-N13 -1° | 0.032
- 4: C1-N2-C3-C4 -95°; C7-C8-N9-C10 86°; C8-N9-C10-O11 1°; N9-C10-C12-N13 2° | 0.033
- 5: C1-N2-C3-C4 -148°; C7-C8-N9-C10 82°; C8-N9-C10-O11 4°; N9-C10-C12-N13 1° | 0.075

### C=C[C@@H](OC(=O)C[S@@](C)=O)C(C)(C)C

- 1: C1-C2-C3-O4 -10°; C2-C3-O4-C5 -87°; C3-O4-C5-O6 0°; O4-C5-C7-S8 -94°; C5-C7-S8-C9 -57° | 0.000
- 2: C1-C2-C3-O4 117°; C2-C3-O4-C5 -91°; C3-O4-C5-O6 -1°; O4-C5-C7-S8 92°; C5-C7-S8-C9 75° | 0.036
- 3: C1-C2-C3-O4 125°; C2-C3-O4-C5 -125°; C3-O4-C5-O6 0°; O4-C5-C7-S8 84°; C5-C7-S8-C9 71° | 0.039
- 4: C1-C2-C3-O4 -5°; C2-C3-O4-C5 -124°; C3-O4-C5-O6 1°; O4-C5-C7-S8 84°; C5-C7-S8-C9 70° | 0.052
- 5: C1-C2-C3-O4 -4°; C2-C3-O4-C5 -117°; C3-O4-C5-O6 0°; O4-C5-C7-S8 97°; C5-C7-S8-C9 76° | 0.053

### C=C[C@@H](OC(=O)C[S@](C)=O)C(C)(C)C

- 1: C1-C2-C3-O4 123°; C2-C3-O4-C5 -126°; C3-O4-C5-O6 -1°; O4-C5-C7-S8 94°; C5-C7-S8-C9 61° | 0.000
- 2: C1-C2-C3-O4 -7°; C2-C3-O4-C5 -125°; C3-O4-C5-O6 0°; O4-C5-C7-S8 93°; C5-C7-S8-C9 60° | 0.013
- 3: C1-C2-C3-O4 -9°; C2-C3-O4-C5 -94°; C3-O4-C5-O6 0°; O4-C5-C7-S8 97°; C5-C7-S8-C9 66° | 0.014
- 4: C1-C2-C3-O4 118°; C2-C3-O4-C5 -84°; C3-O4-C5-O6 -5°; O4-C5-C7-S8 -80°; C5-C7-S8-C9 -67° | 0.033